Calculated positions (Å) and forces (eV/Å, ±0.009), a distorted molecule. Atoms in the order of the SMILES, hydrogens last

**CN(CCO)C(=O)CCN**

Energy above the relaxed shape: 2.100 eV

atom	x (Å)	y (Å)	z (Å)	Fx (eV/Å)	Fy (eV/Å)	Fz (eV/Å)
C1	-0.607	-1.837	1.690	-1.533	-2.117	-4.323
N2	-0.653	-1.046	0.422	-2.015	2.952	3.920
C3	-0.263	-1.613	-0.786	1.754	-1.035	-1.442
C4	1.285	-1.493	-1.038	-2.133	0.516	0.392
O5	1.653	-0.246	-1.499	0.319	0.799	-0.374
C6	-1.092	0.262	0.638	0.566	0.384	-3.089
O7	-1.340	0.768	1.708	-0.201	-0.465	0.943
C8	-1.132	1.272	-0.626	3.253	-3.685	0.110
C9	-0.146	2.342	-0.272	-7.193	6.394	-0.561
N10	1.022	2.002	0.217	8.207	-0.750	5.356
H11	-1.337	-2.681	1.620	0.571	0.520	-0.079
H12	0.341	-2.220	1.745	2.306	-1.185	0.408
H13	-0.829	-1.327	2.524	-0.765	2.388	2.508
H14	-0.778	-1.220	-1.662	-0.146	0.037	0.252
H15	-0.478	-2.670	-0.701	-0.174	-0.416	-0.244
H16	1.751	-1.735	-0.108	0.678	-0.406	0.639
H17	1.532	-2.168	-1.807	0.487	-1.078	-0.746
H18	1.521	0.429	-0.815	0.055	0.186	0.142
H19	-2.118	1.579	-0.768	-1.353	0.736	-0.272
H20	-0.673	0.776	-1.536	-1.086	0.334	0.858
H21	-0.784	3.068	0.476	1.262	-1.339	-1.299
H22	-0.016	3.054	-1.123	-0.073	-0.824	0.203
H23	0.970	1.715	1.293	-0.020	0.668	-3.032
H24	1.803	2.827	0.236	-2.769	-2.616	-0.271